Calculated reaction enthalpies from bond strengths (isolated molecules, 298.15 K, bond dissociation enthalpies in kcal/mol, ±0.5 kcal/mol)

OCCc1ccnnn1 + C -> Cc1cnnnc1CCO + [H][H]; broken C-H in OCCc1ccnnn1 111.4, C-H in C 104.7; formed C-C in Cc1cnnnc1CCO 104.0, H-H in [H][H] 104.1; ΔH 216.1 - 208.1 = 8.0 kcal/mol

OCCc1ccns1 + ClCl -> Cl + OC(Cl)Cc1ccns1; broken H-C in OCCc1ccns1 95.8, Cl-Cl in ClCl 57.8; formed H-Cl in Cl 103.0, C-Cl in OC(Cl)Cc1ccns1 84.0; ΔH 153.6 - 187.0 = -33.4 kcal/mol